Tautomeric equilibria, calculated (gas phase, 298.15 K, machine-learned potential, ±0.4 kcal/mol):

{"tautomer_a": "C#CCNC(O)C=S", "tautomer_b": "C#CCNC(=O)CS", "delta_h_a_to_b_kcal_per_mol": -29.1, "delta_g_a_to_b_kcal_per_mol": -29.8}
{"tautomer_a": "C#CCN=C(O)CS", "tautomer_b": "C#CCNC(=O)CS", "delta_h_a_to_b_kcal_per_mol": -14.3, "delta_g_a_to_b_kcal_per_mol": -14.9}
{"tautomer_a": "C#CCNC(O)=CS", "tautomer_b": "C#CCNC(=O)CS", "delta_h_a_to_b_kcal_per_mol": -18.9, "delta_g_a_to_b_kcal_per_mol": -19.8}